Conformers (calculated, gas phase, atoms numbered as in the SMILES, hydrogens last, ±0.4 kJ/mol)

CC(=O)C/C=C\[C@@H](O)[S@](C)=O

conformer,shape,relative energy (kJ/mol)
1,C1-C2-C4-C5 173°; C2-C4-C5-C6 99°; C5-C6-C7-O8 171°; C6-C7-O8-H20 158°; C6-C7-S9-C10 -48°; hydrogen bond O8-H···O11 1.98 Å,0.0
2,C1-C2-C4-C5 170°; C2-C4-C5-C6 99°; C5-C6-C7-O8 170°; C6-C7-O8-H20 158°; C6-C7-S9-C10 -48°; hydrogen bond O8-H···O11 1.98 Å,0.1
3,C1-C2-C4-C5 165°; C2-C4-C5-C6 -81°; C5-C6-C7-O8 7°; C6-C7-O8-H20 159°; C6-C7-S9-C10 -55°; hydrogen bond O8-H···O11 1.95 Å,1.9
4,C1-C2-C4-C5 173°; C2-C4-C5-C6 -145°; C5-C6-C7-O8 159°; C6-C7-O8-H20 161°; C6-C7-S9-C10 -53°; hydrogen bond O8-H···O11 2.06 Å,5.3

COCC(=O)N(C)CCl

conformer,shape,relative energy (kJ/mol)
1,C1-O2-C3-C4 -66°; O2-C3-C4-O5 125°; C3-C4-N6-C7 -174°; C4-N6-C8-Cl9 -83°,0.0
2,C1-O2-C3-C4 -66°; O2-C3-C4-O5 127°; C3-C4-N6-C7 177°; C4-N6-C8-Cl9 99°,3.5
3,C1-O2-C3-C4 -176°; O2-C3-C4-O5 126°; C3-C4-N6-C7 -174°; C4-N6-C8-Cl9 -83°,3.9
4,C1-O2-C3-C4 -66°; O2-C3-C4-O5 123°; C3-C4-N6-C7 -17°; C4-N6-C8-Cl9 91°,4.6
5,C1-O2-C3-C4 76°; O2-C3-C4-O5 -2°; C3-C4-N6-C7 172°; C4-N6-C8-Cl9 82°,7.5

CCOCN(C)c1c(C#N)nn(C#N)c1[C@@H](C)c1noc(F)c1O

conformer,shape,relative energy (kJ/mol)
1,C1-C2-O3-C4 -179°; C2-O3-C4-N5 177°; O3-C4-N5-C6 64°; C4-N5-C7-C8 77°; N12-C15-C16-C17 97°,0.0
2,C1-C2-O3-C4 178°; C2-O3-C4-N5 -177°; O3-C4-N5-C6 -76°; C4-N5-C7-C8 73°; N12-C15-C16-C17 116°; hydrogen bond O24-H···O3 1.80 Å,0.8
3,C1-C2-O3-C4 -179°; C2-O3-C4-N5 -175°; O3-C4-N5-C6 -173°; C4-N5-C7-C8 63°; N12-C15-C16-C17 108°,2.8
4,C1-C2-O3-C4 176°; C2-O3-C4-N5 179°; O3-C4-N5-C6 -72°; C4-N5-C7-C8 73°; N12-C15-C16-C17 97°,6.1
5,C1-C2-O3-C4 -177°; C2-O3-C4-N5 173°; O3-C4-N5-C6 -156°; C4-N5-C7-C8 68°; N12-C15-C16-C17 168°; hydrogen bond O24-H···O3 1.78 Å,8.8